**Computed effects of one substituent (gas phase, 298.15 K, ±2 kJ/mol)**

**Bond dissociation enthalpy**

substituent	molecule	product	bond dissociation enthalpy (kJ/mol)
acetoxy	COC(=O)C(N)C(=O)OCOC(C)=O	COC(=O)C(N)[C]=O + CC(=O)OC[O]	400.2
trifluoromethyl	COC(=O)C(N)C(=O)OCC(F)(F)F	COC(=O)C(N)[C]=O + [O]CC(F)(F)F	414.0
formyl	COC(=O)C(N)C(=O)OCC=O	COC(=O)C(N)[C]=O + [O]CC=O	415.2
cyclopropyl	COC(=O)C(N)C(=O)OCC1CC1	COC(=O)C(N)[C]=O + [O]CC1CC1	416.6
methyl	CCOC(=O)C(N)C(=O)OC	CC[O] + COC(=O)C(N)[C]=O	417.5

**Proton affinity**

substituent	molecule	product	proton affinity (kJ/mol)
trifluoromethoxy	CC(C)(C)N(OC(F)(F)F)C(=O)O	CC(C)(C)N(OC(F)(F)F)C(O)=[OH+]	830.5
H	CC(C)(C)NC(=O)O	CC(C)(C)NC(O)=[OH+]	856.3
ethyl	CCN(C(=O)O)C(C)(C)C	CCN(C(O)=[OH+])C(C)(C)C	882.1
vinyl	C=CN(C(=O)O)C(C)(C)C	C=CN(C(O)=[OH+])C(C)(C)C	888.9
4-fluorophenyl	CC(C)(C)N(C(=O)O)c1ccc(F)cc1	CC(C)(C)N(C(O)=[OH+])c1ccc(F)cc1	890.3

substituent	molecule	product	proton affinity (kJ/mol)
difluoromethyl	C=CCOC(=O)CC(F)F	C=CCOC(=[OH+])CC(F)F	826.5
chloromethyl	C=CCOC(=O)CCCl	C=CCOC(=[OH+])CCCl	845.9
acetoxy	C=CCOC(=O)COC(C)=O	C=CCOC(=[OH+])COC(C)=O	861.3
propargyl	C#CCCC(=O)OCC=C	C#CCCC(=[OH+])OCC=C	863.2
oxiranyl	C=CCOC(=O)CC1CO1	C=CCOC(=[OH+])CC1CO1	877.2